**Reaction enthalpies from bond strengths, calculated (isolated molecules, 298.15 K, bond dissociation enthalpies in kcal/mol, ±0.5 kcal/mol)**

COc1c[nH]c(OC(C)=O)n1 + [H][H] (hydrogen) → CC=O (acetaldehyde) + COc1c[nH]c(O)n1; broken C-O in COc1c[nH]c(OC(C)=O)n1 56.5, H-H in [H][H] (hydrogen) 104.1; formed C-H in CC=O (acetaldehyde) 89.1, O-H in COc1c[nH]c(O)n1 69.1; ΔH 160.6 - 158.2 = 2.4 kcal/mol

COc1nc(Br)c[nH]1 + [H][H] (hydrogen) → CO (methanol) + Brc1c[nH]cn1; broken O-C in COc1nc(Br)c[nH]1 110.8, H-H in [H][H] (hydrogen) 104.1; formed O-H in CO (methanol) 104.7, C-H in Brc1c[nH]cn1 117.5; ΔH 214.9 - 222.2 = -7.3 kcal/mol

COc1nc(C)c[nH]1 + N (ammonia) → CON + Cc1c[nH]cn1; broken O-C in COc1nc(C)c[nH]1 109.7, N-H in N (ammonia) 107.2; formed O-N in CON 55.3, C-H in Cc1c[nH]cn1 116.5; ΔH 216.9 - 171.8 = 45.1 kcal/mol